Conformers (calculated, gas phase, atoms numbered as in the SMILES, hydrogens last, ±0.1 kcal/mol)

COC(=O)[C@@H]1C[C@@H]2CCS[C@H](B(O)O)[C@H]2N1P(C)C

{"conformer": "1", "shape": "C1-O2-C3-O4 2°; O2-C3-C5-C6 -156°; S10-C11-B12-O13 50°; C11-B12-O13-H32 -180°; C11-B12-O14-H33 -7°; C6 on C7 equatorial; B12 on C11 equatorial; N16 on C15 equatorial", "relative_energy_kcal_per_mol": 0.00}
{"conformer": "2", "shape": "C1-O2-C3-O4 -2°; O2-C3-C5-C6 73°; S10-C11-B12-O13 91°; C11-B12-O13-H32 -176°; C11-B12-O14-H33 -1°; C6 on C7 equatorial; B12 on C11 equatorial; N16 on C15 equatorial", "relative_energy_kcal_per_mol": 0.14}
{"conformer": "3", "shape": "C1-O2-C3-O4 -1°; O2-C3-C5-C6 -91°; S10-C11-B12-O13 -9°; C11-B12-O13-H32 7°; C11-B12-O14-H33 -6°", "relative_energy_kcal_per_mol": 4.43}
{"conformer": "4", "shape": "C1-O2-C3-O4 -2°; O2-C3-C5-C6 63°; S10-C11-B12-O13 81°; C11-B12-O13-H32 -176°; C11-B12-O14-H33 176°", "relative_energy_kcal_per_mol": 7.12}

CC(=O)C/C=C(\C1CC1)C(F)(F)F

{"conformer": "1", "shape": "C1-C2-C4-C5 -176°; C2-C4-C5-C6 111°; C5-C6-C7-C8 -51°; C5-C6-C10-F11 -10°", "relative_energy_kcal_per_mol": 0.00}
{"conformer": "2", "shape": "C1-C2-C4-C5 58°; C2-C4-C5-C6 108°; C5-C6-C7-C8 -45°; C5-C6-C10-F11 -8°", "relative_energy_kcal_per_mol": 0.11}
{"conformer": "3", "shape": "C1-C2-C4-C5 76°; C2-C4-C5-C6 110°; C5-C6-C7-C8 -117°; C5-C6-C10-F11 -127°", "relative_energy_kcal_per_mol": 0.17}
{"conformer": "4", "shape": "C1-C2-C4-C5 174°; C2-C4-C5-C6 -140°; C5-C6-C7-C8 -47°; C5-C6-C10-F11 112°", "relative_energy_kcal_per_mol": 0.24}
{"conformer": "5", "shape": "C1-C2-C4-C5 78°; C2-C4-C5-C6 -127°; C5-C6-C7-C8 127°; C5-C6-C10-F11 8°", "relative_energy_kcal_per_mol": 0.75}

CP(C)c1c(N(N)CO)cc(F)c2nncnc12

{"conformer": "1", "shape": "C1-P2-C4-C5 -127°; C4-C5-N6-N7 156°; C5-N6-N7-H25 122°; C5-N6-C8-O9 113°; N6-C8-O9-H29 -75°", "relative_energy_kcal_per_mol": 0.00}
{"conformer": "2", "shape": "C1-P2-C4-C5 130°; C4-C5-N6-N7 -55°; C5-N6-N7-H25 85°; C5-N6-C8-O9 77°; N6-C8-O9-H29 69°", "relative_energy_kcal_per_mol": 1.89}
{"conformer": "3", "shape": "C1-P2-C4-C5 -129°; C4-C5-N6-N7 48°; C5-N6-N7-H25 -83°; C5-N6-C8-O9 63°; N6-C8-O9-H29 59°", "relative_energy_kcal_per_mol": 4.71}

CO[C@@H](O)Cc1ccc(F)cc1

{"conformer": "1", "shape": "C1-O2-C3-O4 63°; O2-C3-O4-H17 70°; O2-C3-C5-C6 -69°; C3-C5-C6-C7 80°", "relative_energy_kcal_per_mol": 0.00}
{"conformer": "2", "shape": "C1-O2-C3-O4 69°; O2-C3-O4-H17 61°; O2-C3-C5-C6 68°; C3-C5-C6-C7 96°", "relative_energy_kcal_per_mol": 0.96}
{"conformer": "3", "shape": "C1-O2-C3-O4 66°; O2-C3-O4-H17 61°; O2-C3-C5-C6 173°; C3-C5-C6-C7 92°", "relative_energy_kcal_per_mol": 1.80}

CC(=O)C=C=CCc1ccc(C#N)cc1

{"conformer": "1", "shape": "C1-C2-C4-C5 -3°; C5-C6-C7-C8 -5°; C6-C7-C8-C9 -93°", "relative_energy_kcal_per_mol": 0.00}
{"conformer": "2", "shape": "C1-C2-C4-C5 -3°; C5-C6-C7-C8 111°; C6-C7-C8-C9 87°", "relative_energy_kcal_per_mol": 0.44}
{"conformer": "3", "shape": "C1-C2-C4-C5 0°; C5-C6-C7-C8 -110°; C6-C7-C8-C9 92°", "relative_energy_kcal_per_mol": 0.46}
{"conformer": "4", "shape": "C1-C2-C4-C5 2°; C5-C6-C7-C8 118°; C6-C7-C8-C9 96°", "relative_energy_kcal_per_mol": 0.47}
{"conformer": "5", "shape": "C1-C2-C4-C5 0°; C5-C6-C7-C8 119°; C6-C7-C8-C9 -79°", "relative_energy_kcal_per_mol": 0.66}

c1ccc(Oc2ccc3ncncc3c2)cc1

{"conformer": "1", "shape": "C3-C4-O5-C6 92°; C4-O5-C6-C7 178°", "relative_energy_kcal_per_mol": 0.00}
{"conformer": "2", "shape": "C3-C4-O5-C6 152°; C4-O5-C6-C7 -51°", "relative_energy_kcal_per_mol": 0.64}
{"conformer": "3", "shape": "C3-C4-O5-C6 37°; C4-O5-C6-C7 45°", "relative_energy_kcal_per_mol": 0.64}